# Castle cut from lithium fluoride, Li27F27, computed

Root-mean-square spreads of the atoms along three axes (Å): as cut 3.6 × 3.5 × 2.5, relaxed 5.0 × 1.8 × 1.6

Energy released: 18.7 eV, ±2%

---

# Dog cut from diamond, C33H48, heated, 1.5 ps at each temperature

temperature (K)  bonds left from before heating  pieces  outcome
300              100%                            1       holds its shape
700              100%                            1       holds its shape
1100             100%                            1       holds its shape
1600             100%                            1       holds its shape
2200             100%                            1       holds its shape

---

# Giraffe cut from magnesium oxide, Mg31O31, heated, 1.5 ps at each temperature

temperature (K),bonds left from before heating,pieces,outcome
300,100%,1,bends but holds
700,98%,1,bends but holds
1100,84%,1,rearranges
1600,70%,1,loses its order
2200,58%,1,loses its order

---

# Horse cut from silicon, H70Si50, heated, 1.5 ps at each temperature

temperature (K)	bonds left from before heating	pieces	outcome
300	100%	1	holds its shape
700	100%	1	holds its shape
1100	100%	1	holds its shape
1600	100%	1	holds its shape
2200	100%	1	bends but holds

---

# Letter cut from table salt, Na14Cl14

Root-mean-square spreads of the atoms along three axes (Å): as cut 5.4 × 3.5 × 0.9, relaxed 3.5 × 2.9 × 1.4

Energy released: 7.6 eV, ±2%

---

# Pretzel cut from silver chloride, Ag27Cl27

Root-mean-square spreads of the atoms along three axes (Å): as cut 8.7 × 5.6 × 1.3, relaxed 4.3 × 3.3 × 1.9

Energy released: 27.0 eV, ±2%

As cut (Å):
Ag -5.43 -8.11 -2.68
Cl -2.72 -8.12 -2.71
Ag -2.73 -8.07 -0.01
Ag 0.01 -8.08 -2.71
Cl 0.01 -8.09 -0.03
Ag 2.71 -8.08 -0.00
Cl 5.38 -8.09 0.00
Cl 5.41 -5.38 -2.71
Ag 5.40 -5.42 -0.01
Cl 5.43 2.70 0.02
Ag 5.41 5.40 -0.01
Ag 8.09 -5.42 -2.71
Cl 8.11 -5.39 0.01
Cl 8.11 -2.70 -2.69
Ag 8.11 -2.69 -0.01
Ag 8.08 0.04 -2.74
Cl 8.09 -0.01 0.03
Cl 8.09 2.72 -2.69
Ag 8.10 2.70 -0.00
Cl 8.14 5.43 0.04
Ag 10.81 -8.10 -2.72
Cl 10.79 -8.11 -0.07
Cl 10.83 -5.42 -2.68
Ag 10.82 -5.39 0.03
Ag 10.79 5.40 0.01
Cl 10.80 8.09 0.00
Cl 13.49 -8.10 -2.69
Ag 13.53 -8.09 -0.01
Cl 13.51 8.12 -2.73
Ag 13.49 8.14 0.01
Ag 16.21 -8.12 -2.69
Cl 16.22 -8.10 -0.01
Ag 16.16 8.06 -2.73
Cl 16.19 8.08 -0.01
Cl 18.96 -8.11 -2.71
Ag 18.91 -8.14 0.01
Cl 18.89 8.09 -2.70
Ag 18.93 8.07 -0.01
Ag 21.64 -8.09 -2.70
Cl 21.57 -8.10 -0.00
Ag 21.57 -5.39 0.05
Cl 21.59 5.40 -2.75
Ag 21.63 5.43 -0.03
Cl 21.59 8.06 -0.00
Ag 24.28 -5.41 -2.70
Cl 24.28 -5.38 -0.01
Cl 24.26 -2.71 -2.69
Ag 24.31 -2.72 0.03
Ag 24.30 -0.01 -2.69
Cl 24.30 -0.02 0.01
Cl 24.32 2.70 -2.71
Ag 24.29 2.70 -0.01
Ag 24.27 5.40 -2.71
Cl 24.30 5.39 0.01

Relaxed (Å):
Ag 8.25 2.35 -2.75
Cl 8.93 0.05 -3.36
Ag 7.13 1.40 -0.12
Ag 9.09 -1.30 -1.26
Cl 7.66 -0.70 0.85
Ag 10.97 -3.18 1.36
Cl 10.32 -4.76 3.05
Cl 9.68 -3.84 -1.26
Ag 10.75 -6.26 1.29
Cl 11.09 1.90 3.03
Ag 10.28 3.87 1.96
Ag 11.36 -2.67 -2.56
Cl 13.32 -4.49 0.17
Cl 13.05 -1.05 -3.14
Ag 13.74 -2.03 -0.85
Ag 11.35 0.72 -2.53
Cl 11.43 -0.99 0.34
Cl 6.54 3.41 -1.14
Ag 9.49 0.67 1.67
Cl 9.45 5.88 1.10
Ag 12.83 -7.21 -3.98
Cl 10.99 -7.76 -0.54
Cl 12.34 -4.88 -4.10
Ag 11.80 -5.56 -1.66
Ag 8.87 4.92 -1.04
Cl 8.95 4.76 -3.55
Cl 13.36 -9.45 -3.47
Ag 13.33 -8.28 -1.13
Cl 13.03 2.47 -4.11
Ag 11.00 3.60 -3.67
Ag 15.67 -7.77 -3.16
Cl 15.80 -8.11 -0.76
Ag 13.90 2.35 -1.90
Cl 10.47 2.34 -0.74
Cl 15.70 -6.79 -5.34
Ag 15.45 -5.62 -0.83
Cl 14.56 2.66 0.38
Ag 12.51 1.35 0.84
Ag 15.11 -4.96 -3.89
Cl 15.74 -3.35 -2.20
Ag 16.32 -3.00 0.93
Cl 16.42 0.69 -2.41
Ag 16.50 0.87 0.41
Cl 15.04 -1.02 1.21
Ag 17.54 -1.44 -2.78
Cl 17.63 -4.96 0.69
Cl 19.26 -3.12 -3.23
Ag 19.14 -3.55 -0.62
Ag 20.53 -1.09 -2.77
Cl 21.19 -2.19 -0.22
Cl 21.14 1.22 -2.85
Ag 19.99 -0.21 0.17
Ag 18.80 1.27 -2.26
Cl 18.80 1.79 0.52